Isomers of C11H13NO2 (calculated, isolated molecules, 298.15 K, ±0.03 eV):

isomer: ΔH relative to the lowest isomer listed (eV)
O=C(O)Cc1cccnc1C1CCC1: 0.330
CN(C)c1ccc2cc(CO)oc2c1: 0.982
CC(=O)Cc1cccnc1CC(C)=O: 0.000
COc1cc2ccc(N(C)C)cc2o1: 1.281